Bond dissociation enthalpies, computed (isolated molecules, 298.15 K, some bonds left out, from a machine-learned potential, ±2 kJ/mol)

**C#Cc1ccc(C(C)(C)C)[nH]1**

bond	radicals formed	bond dissociation enthalpy (kJ/mol)
C-C	C#Cc1ccc([C](C)C)[nH]1 + methyl radical, [CH3]	307
N-H	C#CC1=CC=C(C(C)(C)C)[N]1 + hydrogen atom, [H]	375
C-H	C#Cc1ccc(C([CH2])(C)C)[nH]1 + hydrogen atom, [H]	426
C-C	C#Cc1cc[c][nH]1 + tert-butyl radical, C[C](C)C	451
C-H	C#Cc1c[c]c(C(C)(C)C)[nH]1 + hydrogen atom, [H]	498
C-H	[C]#Cc1ccc(C(C)(C)C)[nH]1 + hydrogen atom, [H]	500
C-H	C#Cc1[c]cc(C(C)(C)C)[nH]1 + hydrogen atom, [H]	502
C-C	[C]#C + CC(C)(C)c1cc[c][nH]1	620

**C#Cc1ccc(C(F)(F)F)[nH]1**

bond	radicals formed	bond dissociation enthalpy (kJ/mol)
N-H	C#CC1=CC=C(C(F)(F)F)[N]1 + hydrogen atom, [H]	394
C-C	C#Cc1cc[c][nH]1 + F[C](F)F	487
C-F	C#Cc1ccc([C](F)F)[nH]1 + fluorine atom, [F]	495
C-H	C#Cc1c[c]c(C(F)(F)F)[nH]1 + hydrogen atom, [H]	505
C-H	C#Cc1[c]cc(C(F)(F)F)[nH]1 + hydrogen atom, [H]	505
C-H	[C]#Cc1ccc(C(F)(F)F)[nH]1 + hydrogen atom, [H]	524
C-C	[C]#C + FC(F)(F)c1cc[c][nH]1	616

**C#Cc1ccc(C)[nH]1**

bond	radicals formed	bond dissociation enthalpy (kJ/mol)
C-H	C#Cc1ccc([CH2])[nH]1 + hydrogen atom, [H]	361
C-C	C#Cc1cc[c][nH]1 + methyl radical, [CH3]	466
C-H	C#Cc1c[c]c(C)[nH]1 + hydrogen atom, [H]	500
C-H	[C]#Cc1ccc(C)[nH]1 + hydrogen atom, [H]	501
C-H	C#Cc1[c]cc(C)[nH]1 + hydrogen atom, [H]	502
C-C	[C]#C + Cc1cc[c][nH]1	620

**C#Cc1ccc(C2CCC2)[nH]1**

bond	radicals formed	bond dissociation enthalpy (kJ/mol)
C-H	C#Cc1ccc([C]2CCC2)[nH]1 + hydrogen atom, [H]	355
N-H	C#CC1=CC=C(C2CCC2)[N]1 + hydrogen atom, [H]	375
C-H	C#Cc1ccc(C2[CH]CC2)[nH]1 + hydrogen atom, [H]	419
C-H	C#Cc1ccc(C2C[CH]C2)[nH]1 + hydrogen atom, [H]	421
C-C	C#Cc1cc[c][nH]1 + [CH]1CCC1	469
C-H	C#Cc1c[c]c(C2CCC2)[nH]1 + hydrogen atom, [H]	500
C-H	[C]#Cc1ccc(C2CCC2)[nH]1 + hydrogen atom, [H]	500
C-H	C#Cc1[c]cc(C2CCC2)[nH]1 + hydrogen atom, [H]	502
C-C	[C]#C + [c]1ccc(C2CCC2)[nH]1	620

**C#Cc1ccc(CN)[nH]1**

bond	radicals formed	bond dissociation enthalpy (kJ/mol)
C-N	C#Cc1ccc([CH2])[nH]1 + amino radical, [NH2]	298
C-H	C#Cc1ccc([CH]N)[nH]1 + hydrogen atom, [H]	343
N-H	C#CC1=CC=C(CN)[N]1 + hydrogen atom, [H]	384
N-H	C#Cc1ccc(C[NH])[nH]1 + hydrogen atom, [H]	420
C-C	C#Cc1cc[c][nH]1 + [CH2]N	439
C-H	C#Cc1c[c]c(CN)[nH]1 + hydrogen atom, [H]	500
C-H	C#Cc1[c]cc(CN)[nH]1 + hydrogen atom, [H]	501
C-H	[C]#Cc1ccc(CN)[nH]1 + hydrogen atom, [H]	502
C-C	[C]#C + NCc1cc[c][nH]1	619

**C#Cc1ccc(Cc2ccccc2)[nH]1**

bond	radicals formed	bond dissociation enthalpy (kJ/mol)
C-H	C#Cc1ccc([CH]c2ccccc2)[nH]1 + hydrogen atom, [H]	332
C-C	C#Cc1ccc([CH2])[nH]1 + phenyl radical, [c]1ccccc1	367
N-H	C#CC1=CC=C(Cc2ccccc2)[N]1 + hydrogen atom, [H]	377
C-C	C#Cc1cc[c][nH]1 + benzyl radical, [CH2]c1ccccc1	415
C-H	C#Cc1ccc(Cc2c[c]ccc2)[nH]1 + hydrogen atom, [H]	471
C-H	C#Cc1ccc(Cc2cc[c]cc2)[nH]1 + hydrogen atom, [H]	473
C-H	C#Cc1ccc(Cc2[c]cccc2)[nH]1 + hydrogen atom, [H]	473
C-H	C#Cc1c[c]c(Cc2ccccc2)[nH]1 + hydrogen atom, [H]	500
C-H	[C]#Cc1ccc(Cc2ccccc2)[nH]1 + hydrogen atom, [H]	501
C-H	C#Cc1[c]cc(Cc2ccccc2)[nH]1 + hydrogen atom, [H]	501
C-C	[C]#C + [c]1ccc(Cc2ccccc2)[nH]1	620